Conformers, computed (isolated molecules, atoms numbered as in the SMILES, hydrogens last, machine-learned potential, ±0.1 kcal/mol)

COC#C[C@H]1N[C@@H]2[C@](N(C)C)([C@@](O)(C(F)(F)F)[C@@H]1NN)[C@@]2(F)NO:

conformer	shape	relative energy (kcal/mol)
1	C7-C8-N9-C10 151°; C8-C12-O13-H37 -148°; C8-C12-C14-F15 -43°; C12-C18-N19-N20 -50°; C18-N19-N20-H40 115°; hydrogen bond N23-H···N9 2.24 Å	0.00
2	C7-C8-N9-C10 155°; C8-C12-O13-H37 -148°; C8-C12-C14-F15 -149°; C12-C18-N19-N20 -72°; C18-N19-N20-H40 -82°; hydrogen bond O24-H···N9 1.96 Å	0.17
3	C7-C8-N9-C10 -68°; C8-C12-O13-H37 -161°; C8-C12-C14-F15 85°; C12-C18-N19-N20 106°; C18-N19-N20-H40 -149°	0.69
4	C7-C8-N9-C10 108°; C8-C12-O13-H37 33°; C8-C12-C14-F15 -139°; C12-C18-N19-N20 159°; C18-N19-N20-H40 -85°; hydrogen bond O13-H···N9 1.89 Å	2.56

COC#CSc1ccc(C(=O)[C@H](OCCN)C(N)=O)nn1:

conformer	shape	relative energy (kcal/mol)
1	C4-S5-C6-C7 -3°; C8-C9-C10-O11 22°; C9-C10-C12-O13 -156°; C10-C12-O13-C14 70°; C12-O13-C14-C15 174°	0.00
2	C4-S5-C6-C7 3°; C8-C9-C10-O11 23°; C9-C10-C12-O13 -156°; C10-C12-O13-C14 68°; C12-O13-C14-C15 66°	0.26
3	C4-S5-C6-C7 3°; C8-C9-C10-O11 24°; C9-C10-C12-O13 -158°; C10-C12-O13-C14 68°; C12-O13-C14-C15 174°	1.52
4	C4-S5-C6-C7 -177°; C8-C9-C10-O11 -19°; C9-C10-C12-O13 -59°; C10-C12-O13-C14 139°; C12-O13-C14-C15 168°; hydrogen bond N18-H···O11 2.00 Å	4.10
5	C4-S5-C6-C7 -179°; C8-C9-C10-O11 -18°; C9-C10-C12-O13 -60°; C10-C12-O13-C14 139°; C12-O13-C14-C15 -175°; hydrogen bond N18-H···O11 1.98 Å	5.37

COC#Cc1c[nH]c(C(F)F)c1Cl:

conformer	shape	relative energy (kcal/mol)
1	N7-C8-C9-F10 -50°	0.00
2	N7-C8-C9-F10 64°	0.01
3	N7-C8-C9-F10 120°	3.90